Isomers, calculated (gas phase, 298.15 K):

C10H20N2S (±1 kJ/mol):

| isomer | ΔH relative to the lowest isomer listed (kJ/mol) |
| --- | --- |
| CS[C@H]1C[C@H]2CCCN[C@@H]2CCN1 | 0 |
| CS[C@H]1C[C@H]2CCCN[C@H]2CCN1 | 5 |
| CS[C@H]1C[C@@H]2CCCN[C@H]2CCN1 | 9 |
| CS[C@H]1C[C@@H]2CCCN[C@@H]2CCN1 | 13 |

C15H14N2S (±1.2 kJ/mol):

| isomer | ΔH relative to the lowest isomer listed (kJ/mol) |
| --- | --- |
| C=C[C@H](S/C=C/c1ccncc1)c1ccncc1 | 0 |
| C=C[C@H](S/C=C\c1ccncc1)c1ccncc1 | 3 |

C6H13O6P (±2 kJ/mol):

| isomer | ΔH relative to the lowest isomer listed (kJ/mol) |
| --- | --- |
| COP(=O)(OC)OCCCC(=O)O | 0 |
| COP(=O)(OC)OCCOC(C)=O | 30 |
| COCOC(=O)CP(=O)(OC)OC | 138 |

C7H8ClN (±1.7 kJ/mol):

| isomer | ΔH relative to the lowest isomer listed (kJ/mol) |
| --- | --- |
| CCc1ccc(Cl)cn1 | 0 |
| NCc1ccccc1Cl | 2 |
| N#CC1=CCC[C@H]1CCl | 53 |
| C=C(/C=C/CC#N)CCl | 118 |
| N#C/C=C(\CCl)C1CC1 | 151 |
| C#CC[C@H](Cl)CCC#N | 174 |

C8H12OSi (±0.8 kJ/mol):

| isomer | ΔH relative to the lowest isomer listed (kJ/mol) |
| --- | --- |
| C#CCC(=C)CO/C=C/[SiH3] | 0 |
| C#CCC(=C)CO/C=C\[SiH3] | 6 |

C14H16O (±1 kJ/mol):

| isomer | ΔH relative to the lowest isomer listed (kJ/mol) |
| --- | --- |
| CC/C=C/C=C/C=C\Oc1ccccc1 | 0 |
| CC/C=C/C=C/C=C/Oc1ccccc1 | 2 |
| CC/C=C/C=C\C=C/Oc1ccccc1 | 6 |
| CC/C=C/C=C\C=C\Oc1ccccc1 | 7 |

C9H15NS (±0.9 kJ/mol):

| isomer | ΔH relative to the lowest isomer listed (kJ/mol) |
| --- | --- |
| C1C[C@H]2SC[C@@H]3NCC[C@]23C1 | 0 |
| C1C[C@H]2SC[C@H]3NCC[C@@]32C1 | 35 |
| C1C[C@H]2SC[C@H]3NCC[C@]32C1 | 49 |
| C1C[C@H]2SC[C@@H]3NCC[C@@]23C1 | 193 |

C12H14N4O4S (±1.3 kJ/mol):

| isomer | ΔH relative to the lowest isomer listed (kJ/mol) |
| --- | --- |
| C#CCNS(=O)(=O)c1nc(NC(C)=O)cc(C)c1/C=N/O | 0 |
| C#CCNS(=O)(=O)c1nc(NC(C)=O)cc(C)c1/C=N\O | 3 |